**Conformers (calculated, isolated molecules, atoms numbered as in the SMILES, hydrogens last, ±0.4 kJ/mol)**

CS[C@@H](N)c1cccc(S(N)(=O)=O)c1Cl:

| conformer | shape | energy above the lowest (kJ/mol) |
| --- | --- | --- |
| 1 | C1-S2-C3-N4 -63°; S2-C3-N4-H20 -55°; S2-C3-C5-C6 -98°; C8-C9-S10-N11 121°; C9-S10-N11-H25 -123° | 0.00 |
| 2 | C1-S2-C3-N4 178°; S2-C3-N4-H20 61°; S2-C3-C5-C6 -64°; C8-C9-S10-N11 -121°; C9-S10-N11-H25 122° | 4.88 |
| 3 | C1-S2-C3-N4 66°; S2-C3-N4-H20 178°; S2-C3-C5-C6 -91°; C8-C9-S10-N11 121°; C9-S10-N11-H25 108° | 5.74 |
| 4 | C1-S2-C3-N4 69°; S2-C3-N4-H20 40°; S2-C3-C5-C6 -98°; C8-C9-S10-N11 121°; C9-S10-N11-H25 -124° | 5.86 |
| 5 | C1-S2-C3-N4 -63°; S2-C3-N4-H20 -54°; S2-C3-C5-C6 -97°; C8-C9-S10-N11 0°; C9-S10-N11-H25 117° | 10.67 |

CS[C@@H](N)n1nnnc1NC(=O)c1cnncc1P(C)C:

| conformer | shape | energy above the lowest (kJ/mol) |
| --- | --- | --- |
| 1 | C1-S2-C3-N4 60°; S2-C3-N4-H26 69°; S2-C3-N5-N6 140°; N8-C9-N10-C11 125°; C9-N10-C11-O12 8°; hydrogen bond N4-H···O12 2.02 Å | 0.00 |
| 2 | C1-S2-C3-N4 -48°; S2-C3-N4-H26 -168°; S2-C3-N5-N6 -55°; N8-C9-N10-C11 -118°; C9-N10-C11-O12 -19°; hydrogen bond N4-H···O12 2.27 Å | 0.97 |
| 3 | C1-S2-C3-N4 172°; S2-C3-N4-H26 -171°; S2-C3-N5-N6 102°; N8-C9-N10-C11 -5°; C9-N10-C11-O12 179°; hydrogen bond N10-H···N4 2.19 Å | 3.20 |
| 4 | C1-S2-C3-N4 -51°; S2-C3-N4-H26 -169°; S2-C3-N5-N6 -56°; N8-C9-N10-C11 -127°; C9-N10-C11-O12 -5° | 13.19 |
| 5 | C1-S2-C3-N4 -62°; S2-C3-N4-H26 172°; S2-C3-N5-N6 -152°; N8-C9-N10-C11 15°; C9-N10-C11-O12 176° | 17.59 |

CS[C@@H](NC(=O)[C@@H]1C[C@@H]2OCS[C@@H]2N1)Nc1nc(O)co1:

| conformer | shape | energy above the lowest (kJ/mol) |
| --- | --- | --- |
| 1 | C1-S2-C3-N4 -68°; S2-C3-N4-C5 88°; C3-N4-C5-O6 6°; N4-C5-C7-C8 124°; S2-C3-N15-C16 71°; hydrogen bond N4-H···N14 2.14 Å; hydrogen bond N15-H···O6 2.03 Å | 0.00 |
| 2 | C1-S2-C3-N4 -53°; S2-C3-N4-C5 -104°; C3-N4-C5-O6 17°; N4-C5-C7-C8 161°; S2-C3-N15-C16 172°; hydrogen bond N14-H···N17 2.16 Å | 11.08 |
| 3 | C1-S2-C3-N4 170°; S2-C3-N4-C5 79°; C3-N4-C5-O6 -5°; N4-C5-C7-C8 3°; S2-C3-N15-C16 160°; hydrogen bond N4-H···O10 2.02 Å; hydrogen bond N15-H···O6 2.14 Å | 14.31 |
| 4 | C1-S2-C3-N4 63°; S2-C3-N4-C5 -115°; C3-N4-C5-O6 1°; N4-C5-C7-C8 -59°; S2-C3-N15-C16 -59°; hydrogen bond N14-H···O6 2.22 Å | 22.96 |
| 5 | C1-S2-C3-N4 178°; S2-C3-N4-C5 81°; C3-N4-C5-O6 -3°; N4-C5-C7-C8 -54°; S2-C3-N15-C16 93°; hydrogen bond N15-H···O6 2.14 Å | 30.88 |

CS[C@@H](NC(=O)[C@@H]1C[C@H]2OCS[C@H]2N1)Nc1nc(O)co1:

| conformer | shape | energy above the lowest (kJ/mol) |
| --- | --- | --- |
| 1 | C1-S2-C3-N4 -101°; S2-C3-N4-C5 73°; C3-N4-C5-O6 10°; N4-C5-C7-C8 95°; S2-C3-N15-C16 73°; hydrogen bond N15-H···O6 2.15 Å | 0.00 |
| 2 | C1-S2-C3-N4 -62°; S2-C3-N4-C5 169°; C3-N4-C5-O6 -4°; N4-C5-C7-C8 106°; S2-C3-N15-C16 78°; hydrogen bond N4-H···N14 2.14 Å; hydrogen bond N15-H···O6 1.98 Å | 3.93 |
| 3 | C1-S2-C3-N4 168°; S2-C3-N4-C5 -100°; C3-N4-C5-O6 2°; N4-C5-C7-C8 101°; S2-C3-N15-C16 134° | 4.01 |
| 4 | C1-S2-C3-N4 56°; S2-C3-N4-C5 71°; C3-N4-C5-O6 5°; N4-C5-C7-C8 106°; S2-C3-N15-C16 158°; hydrogen bond N4-H···N14 2.15 Å; hydrogen bond N15-H···O6 2.16 Å | 4.52 |
| 5 | C1-S2-C3-N4 -65°; S2-C3-N4-C5 -161°; C3-N4-C5-O6 -9°; N4-C5-C7-C8 138°; S2-C3-N15-C16 84° | 10.58 |

CS[C@@H](NC(=O)[C@H]1C[C@@H]2OCS[C@H]2N1)Nc1nc(O)co1:

| conformer | shape | energy above the lowest (kJ/mol) |
| --- | --- | --- |
| 1 | C1-S2-C3-N4 62°; S2-C3-N4-C5 -110°; C3-N4-C5-O6 3°; N4-C5-C7-C8 89°; S2-C3-N15-C16 -69°; hydrogen bond N4-H···N17 2.14 Å; hydrogen bond N14-H···O6 2.19 Å | 0.00 |
| 2 | C1-S2-C3-N4 179°; S2-C3-N4-C5 -151°; C3-N4-C5-O6 0°; N4-C5-C7-C8 -114°; S2-C3-N15-C16 154°; hydrogen bond N4-H···N14 2.13 Å | 1.13 |
| 3 | C1-S2-C3-N4 -51°; S2-C3-N4-C5 -104°; C3-N4-C5-O6 13°; N4-C5-C7-C8 83°; S2-C3-N15-C16 159°; hydrogen bond N14-H···O6 2.16 Å | 7.48 |
| 4 | C1-S2-C3-N4 -177°; S2-C3-N4-C5 -139°; C3-N4-C5-O6 11°; N4-C5-C7-C8 86°; S2-C3-N15-C16 -50°; hydrogen bond N14-H···O6 2.18 Å | 10.41 |
| 5 | C1-S2-C3-N4 73°; S2-C3-N4-C5 68°; C3-N4-C5-O6 10°; N4-C5-C7-C8 89°; S2-C3-N15-C16 80°; hydrogen bond N14-H···O6 2.21 Å; hydrogen bond N15-H···O6 2.17 Å | 10.79 |

CS[C@@H](NC(C)=O)Sc1nnco1:

| conformer | shape | energy above the lowest (kJ/mol) |
| --- | --- | --- |
| 1 | C1-S2-C3-N4 56°; S2-C3-N4-C5 -115°; C3-N4-C5-C6 -177°; S2-C3-S8-C9 -74°; C3-S8-C9-N10 -24°; hydrogen bond N4-H···N10 2.09 Å | 0.00 |
| 2 | C1-S2-C3-N4 169°; S2-C3-N4-C5 -119°; C3-N4-C5-C6 180°; S2-C3-S8-C9 -66°; C3-S8-C9-N10 -29°; hydrogen bond N4-H···N10 2.13 Å | 1.29 |
| 3 | C1-S2-C3-N4 75°; S2-C3-N4-C5 -151°; C3-N4-C5-C6 -169°; S2-C3-S8-C9 -170°; C3-S8-C9-N10 86° | 3.92 |
| 4 | C1-S2-C3-N4 -70°; S2-C3-N4-C5 -110°; C3-N4-C5-C6 179°; S2-C3-S8-C9 -93°; C3-S8-C9-N10 -5°; hydrogen bond N4-H···N10 2.05 Å | 7.64 |
| 5 | C1-S2-C3-N4 -73°; S2-C3-N4-C5 -121°; C3-N4-C5-C6 -174°; S2-C3-S8-C9 -93°; C3-S8-C9-N10 -3°; hydrogen bond N4-H···N10 2.07 Å | 8.26 |